# Calculated effects of one substituent (isolated molecules, 298.15 K, ±3 kJ/mol)

## Deprotonation enthalpy

| substituent | molecule | product | deprotonation enthalpy (kJ/mol) |
| --- | --- | --- | --- |
| nitro | NC(Cc1ccccc1)C(=O)OC[N+](=O)[O-] | [NH-]C(Cc1ccccc1)C(=O)OC[N+](=O)[O-] | 1557 |
| acetoxy | CC(=O)OCOC(=O)C(N)Cc1ccccc1 | CC(=O)OCOC(=O)C([NH-])Cc1ccccc1 | 1564 |
| bromo | NC(Cc1ccccc1)C(=O)OCBr | [NH-]C(Cc1ccccc1)C(=O)OCBr | 1575 |
| hydroxy | NC(Cc1ccccc1)C(=O)OCO | [NH-]C(Cc1ccccc1)C(=O)OCO | 1584 |
| fluoro | NC(Cc1ccccc1)C(=O)OCF | [NH-]C(Cc1ccccc1)C(=O)OCF | 1585 |
| acetamido | CC(=O)NCOC(=O)C(N)Cc1ccccc1 | CC(=O)NCOC(=O)C([NH-])Cc1ccccc1 | 1587 |
| aminomethyl | NCCOC(=O)C(N)Cc1ccccc1 | [NH-]C(Cc1ccccc1)C(=O)OCCN | 1594 |
| isopropyl | CC(C)COC(=O)C(N)Cc1ccccc1 | CC(C)COC(=O)C([NH-])Cc1ccccc1 | 1598 |
| tert-butyl | CC(C)(C)COC(=O)C(N)Cc1ccccc1 | CC(C)(C)COC(=O)C([NH-])Cc1ccccc1 | 1598 |
| dimethylamino | CN(C)COC(=O)C(N)Cc1ccccc1 | CN(C)COC(=O)C([NH-])Cc1ccccc1 | 1601 |
| methyl | CCOC(=O)C(N)Cc1ccccc1 | CCOC(=O)C([NH-])Cc1ccccc1 | 1602 |
| ethyl | CCCOC(=O)C(N)Cc1ccccc1 | CCCOC(=O)C([NH-])Cc1ccccc1 | 1606 |

## Oxime formation with NO

| substituent | molecule | product | reaction enthalpy (kJ/mol) |
| --- | --- | --- | --- |
| methoxycarbonyl | COC(=O)CC(=O)c1cccc(OC(C)=O)c1 | COC(=O)CC(=NO)c1cccc(OC(C)=O)c1 + O | -49 |
| nitro | CC(=O)Oc1cccc(C(=O)C[N+](=O)[O-])c1 | CC(=O)Oc1cccc(C(C[N+](=O)[O-])=NO)c1 + O | -48 |
| vinyl | C=CCC(=O)c1cccc(OC(C)=O)c1 | C=CCC(=NO)c1cccc(OC(C)=O)c1 + O | -46 |
| cyano | CC(=O)Oc1cccc(C(=O)CC#N)c1 | CC(=O)Oc1cccc(C(CC#N)=NO)c1 + O | -45 |
| methoxy | COCC(=O)c1cccc(OC(C)=O)c1 | COCC(=NO)c1cccc(OC(C)=O)c1 + O | -43 |
| methylthio | CSCC(=O)c1cccc(OC(C)=O)c1 | CSCC(=NO)c1cccc(OC(C)=O)c1 + O | -43 |
| H | CC(=O)Oc1cccc(C(C)=O)c1 | CC(=O)Oc1cccc(C(C)=NO)c1 + O | -42 |
| cyclopropyl | CC(=O)Oc1cccc(C(=O)CC2CC2)c1 | CC(=O)Oc1cccc(C(CC2CC2)=NO)c1 + O | -41 |
| ethyl | CCCC(=O)c1cccc(OC(C)=O)c1 | CCCC(=NO)c1cccc(OC(C)=O)c1 + O | -40 |
| acetoxy | CC(=O)OCC(=O)c1cccc(OC(C)=O)c1 | CC(=O)OCC(=NO)c1cccc(OC(C)=O)c1 + O | -39 |
| dimethylamino | CC(=O)Oc1cccc(C(=O)CN(C)C)c1 | CC(=O)Oc1cccc(C(CN(C)C)=NO)c1 + O | -38 |
| hydroxy | CC(=O)Oc1cccc(C(=O)CO)c1 | CC(=O)Oc1cccc(C(CO)=NO)c1 + O | -31 |